Tautomeric equilibria, calculated (gas phase, 298.15 K, machine-learned potential, ±1.7 kJ/mol)

tautomer A: tautomer B | ΔH (A to B) (kJ/mol) | ΔG (A to B) (kJ/mol) | B at equilibrium (%)
C=CC(O)C(=O)OCCl: C=CC(=O)C(O)OCCl | 31.7 | 32.4 | <1
C=CC(O)C(=O)OCCl: C=CC(O)=C(O)OCCl | 71.5 | 73.3 | <1